## Enthalpies of homolysis, computed (isolated molecules, 298.15 K, some bonds left out, ±2 kJ/mol)

### COC(Cc1ccc([N+](=O)[O-])cc1)(OC)B(O)O

bond: radicals formed | enthalpy of homolysis (kJ/mol)
B-O: COC([B]O)(Cc1ccc([N+](=O)[O-])cc1)OC + [OH] | 642
C-H: COC(Cc1c[c]c([N+](=O)[O-])cc1)(OC)B(O)O + [H] | 483
C-H: COC(Cc1[c]cc([N+](=O)[O-])cc1)(OC)B(O)O + [H] | 471
O-H: COC(Cc1ccc([N+](=O)[O-])cc1)(OC)B([O])O + [H] | 466
C-C: [CH2]C(OC)(OC)B(O)O + O=[N+]([O-])c1cc[c]cc1 | 437
C-H: [CH2]OC(Cc1ccc([N+](=O)[O-])cc1)(OC)B(O)O + [H] | 406
C-B: CO[C](Cc1ccc([N+](=O)[O-])cc1)OC + O[B]O | 406
C-H: COC([CH]c1ccc([N+](=O)[O-])cc1)(OC)B(O)O + [H] | 370
C-O: C[O] + CO[C](Cc1ccc([N+](=O)[O-])cc1)B(O)O | 329
C-O: [CH3] + COC([O])(Cc1ccc([N+](=O)[O-])cc1)B(O)O | 319
C-C: CO[C](OC)B(O)O + [CH2]c1ccc([N+](=O)[O-])cc1 | 271

### Nc1nc(=O)[nH]cc1CO

C-H: Nc1nc(=O)[nH][c]c1CO + [H] | 469
C-N: [NH2] + O=c1n[c]c(CO)c[nH]1 | 456
O-H: Nc1nc(=O)[nH]cc1C[O] + [H] | 448
N-H: [NH]c1nc(=O)[nH]cc1CO + [H] | 445
C-C: Nc1[c]c[nH]c(=O)n1 + [CH2]O | 441
N-H: NC1=NC(=O)[N]C=C1CO + [H] | 427
C-H: Nc1nc(=O)[nH]cc1[CH]O + [H] | 364
C-O: [CH2]c1c[nH]c(=O)nc1N + [OH] | 351

### NC(=O)C(N)C(=O)OCO

N-H: [NH]C(=O)C(N)C(=O)OCO + [H] | 482
O-H: NC(=O)C(N)C(=O)OC[O] + [H] | 449
N-H: [NH]C(C(N)=O)C(=O)OCO + [H] | 427
C-N: [NH2] + NC([C]=O)C(=O)OCO | 426
C-O: [CH2]OC(=O)C(N)C(N)=O + [OH] | 423
C-O: NC(=O)C(N)[C]=O + [O]CO | 419
C-H: NC(=O)C(N)C(=O)O[CH]O + [H] | 414
C-O: NC(=O)C(N)C([O])=O + [CH2]O | 395
C-N: NC(=O)[CH]C(=O)OCO + [NH2] | 332
C-C: N[CH]C(N)=O + O=[C]OCO | 318
C-H: N[C](C(N)=O)C(=O)OCO + [H] | 310
C-C: N[C]=O + N[CH]C(=O)OCO | 282

### CCCCCCC(F)(F)F

C-F: CCCCCC[C](F)F + [F] | 535
C-H: CCCCC[CH]C(F)(F)F + [H] | 427
C-C: [CH2]CCCCC + F[C](F)F | 427
C-H: [CH2]CCCCCC(F)(F)F + [H] | 425
C-H: CCCC[CH]CC(F)(F)F + [H] | 418
C-H: CCC[CH]CCC(F)(F)F + [H] | 415
C-H: CC[CH]CCCC(F)(F)F + [H] | 415
C-H: C[CH]CCCCC(F)(F)F + [H] | 413
C-C: [CH2]CCCC + [CH2]C(F)(F)F | 390
C-C: [CH2]CCC + [CH2]CC(F)(F)F | 377
C-C: [CH3] + [CH2]CCCCC(F)(F)F | 375
C-C: [CH2]CC + [CH2]CCC(F)(F)F | 374
C-C: [CH2]C + [CH2]CCCC(F)(F)F | 371

### Nc1ncccc1-c1ccc(F)cc1

C-F: Nc1ncccc1-c1cc[c]cc1 + [F] | 529
C-C: Nc1[c]cccn1 + Fc1cc[c]cc1 | 497
C-H: Nc1ncccc1-c1c[c]c(F)cc1 + [H] | 481
C-H: Nc1nc[c]cc1-c1ccc(F)cc1 + [H] | 479
C-H: Nc1ncccc1-c1[c]cc(F)cc1 + [H] | 473
C-H: Nc1ncc[c]c1-c1ccc(F)cc1 + [H] | 470
C-H: Nc1n[c]ccc1-c1ccc(F)cc1 + [H] | 450
C-N: [NH2] + Fc1ccc(-c2[c]nccc2)cc1 | 437
N-H: [NH]c1ncccc1-c1ccc(F)cc1 + [H] | 399

### OCC(S)CO

O-H: [O]CC(S)CO + [H] | 447
C-H: O[CH]C(S)CO + [H] | 398
C-H: OC[C](S)CO + [H] | 397
C-O: [OH] + [CH2]C(S)CO | 395
S-H: OCC([S])CO + [H] | 371
C-C: [CH2]O + OC[CH]S | 346
C-S: OC[CH]CO + [SH] | 324